Bond strengths (calculated, isolated molecules, 298.15 K, ±0.5 kcal/mol)

C#CC1CCC=C1CO:

bond	radicals formed	bond dissociation enthalpy (kcal/mol)
C-C	[C]#C + OCC1=CCC[CH]1	110.4
C-C	C#CC1[C]=CCC1 + [CH2]O	103.2
C-O	C#CC1CCC=C1[CH2] + [OH]	79.1
C-H	[C]#CC1CCC=C1CO + [H]	132.6
C-H	C#C[C]1CCC=C1CO + [H]	76.4
C-H	C#CC1[CH]CC=C1CO + [H]	98.2
C-H	C#CC1C[CH]C=C1CO + [H]	84.9
C-H	C#CC1CC[C]=C1CO + [H]	113.9
C-H	C#CC1CCC=C1[CH]O + [H]	80.8
O-H	C#CC1CCC=C1C[O] + [H]	105.4

C#CCC1=CCCC1:

bond	radicals formed	bond dissociation enthalpy (kcal/mol)
C-C	[C]#C + [CH2]C1=CCCC1	110.4
C-C	C#C[CH2] + [C]1=CCCC1	94.0
C-H	[C]#CCC1=CCCC1 + [H]	133.3
C-H	C#C[CH]C1=CCCC1 + [H]	77.9
C-H	C#CCC1=[C]CCC1 + [H]	114.6
C-H	C#CCC1=C[CH]CC1 + [H]	84.6
C-H	C#CCC1=CC[CH]C1 + [H]	96.8
C-H	C#CCC1=CCC[CH]1 + [H]	85.6

C#CCC1=CCCC1CCO:

bond	radicals formed	bond dissociation enthalpy (kcal/mol)
C-C	[C]#C + [CH2]C1=CCCC1CCO	110.7
C-C	C#C[CH2] + OCCC1[C]=CCC1	94.0
C-C	C#CCC1=CCC[CH]1 + [CH2]CO	75.5
C-C	C#CCC1=CCCC1[CH2] + [CH2]O	86.6
C-O	C#CCC1=CCCC1C[CH2] + [OH]	94.7
C-H	[C]#CCC1=CCCC1CCO + [H]	133.3
C-H	C#C[CH]C1=CCCC1CCO + [H]	79.5
C-H	C#CCC1=[C]CCC1CCO + [H]	114.2
C-H	C#CCC1=C[CH]CC1CCO + [H]	84.5
C-H	C#CCC1=CC[CH]C1CCO + [H]	96.4
C-H	C#CCC1=CCC[C]1CCO + [H]	82.5
C-H	C#CCC1=CCCC1[CH]CO + [H]	99.4
C-H	C#CCC1=CCCC1C[CH]O + [H]	95.2
O-H	C#CCC1=CCCC1CC[O] + [H]	105.2

C#CCC1C=CCC1:

bond	radicals formed	bond dissociation enthalpy (kcal/mol)
C-C	[C]#C + [CH2]C1C=CCC1	125.7
C-C	C#C[CH2] + [CH]1C=CCC1	63.3
C-H	[C]#CCC1C=CCC1 + [H]	133.2
C-H	C#C[CH]C1C=CCC1 + [H]	89.2
C-H	C#CC[C]1C=CCC1 + [H]	83.5
C-H	C#CCC1[C]=CCC1 + [H]	114.0
C-H	C#CCC1C=[C]CC1 + [H]	113.7
C-H	C#CCC1C=C[CH]C1 + [H]	84.5
C-H	C#CCC1[CH]CC=C1 + [H]	97.2

C#CCC1CCC=C1C:

bond	radicals formed	bond dissociation enthalpy (kcal/mol)
C-C	[C]#C + [CH2]C1CCC=C1C	125.7
C-C	C#C[CH2] + CC1=CCC[CH]1	64.5
C-C	C#CCC1[C]=CCC1 + [CH3]	106.0
C-H	[C]#CCC1CCC=C1C + [H]	133.1
C-H	C#C[CH]C1CCC=C1C + [H]	89.1
C-H	C#CC[C]1CCC=C1C + [H]	84.8
C-H	C#CCC1[CH]CC=C1C + [H]	97.4
C-H	C#CCC1C[CH]C=C1C + [H]	84.7
C-H	C#CCC1CC[C]=C1C + [H]	113.8
C-H	C#CCC1CCC=C1[CH2] + [H]	87.5

C#CCC1CCC=C1C=C:

bond	radicals formed	bond dissociation enthalpy (kcal/mol)
C-C	[C]#C + [CH2]C1CCC=C1C=C	126.3
C-C	C#C[CH2] + C=CC1=CCC[CH]1	66.2
C-C	C#CCC1[C]=CCC1 + [CH]=C	120.3
C-H	[C]#CCC1CCC=C1C=C + [H]	133.1
C-H	C#C[CH]C1CCC=C1C=C + [H]	89.3
C-H	C#CC[C]1CCC=C1C=C + [H]	87.3
C-H	C#CCC1[CH]CC=C1C=C + [H]	97.9
C-H	C#CCC1C[CH]C=C1C=C + [H]	79.0
C-H	C#CCC1CC[C]=C1C=C + [H]	113.9
C-H	C#CCC1CCC=C1[C]=C + [H]	101.4
C-H	[CH]=CC1=CCCC1CC#C + [H]	111.3

C#CCC1CCC=C1Oc1ccccc1:

bond	radicals formed	bond dissociation enthalpy (kcal/mol)
C-C	[C]#C + [CH2]C1CCC=C1Oc1ccccc1	126.5
C-C	C#C[CH2] + [CH]1CCC=C1Oc1ccccc1	65.9
C-O	C#CCC1[C]=CCC1 + [O]c1ccccc1	84.4
C-O	C#CCC1CCC=C1[O] + [c]1ccccc1	73.9
C-H	[C]#CCC1CCC=C1Oc1ccccc1 + [H]	133.0
C-H	C#C[CH]C1CCC=C1Oc1ccccc1 + [H]	90.2
C-H	C#CC[C]1CCC=C1Oc1ccccc1 + [H]	85.7
C-H	C#CCC1[CH]CC=C1Oc1ccccc1 + [H]	97.4
C-H	C#CCC1C[CH]C=C1Oc1ccccc1 + [H]	85.5
C-H	C#CCC1CC[C]=C1Oc1ccccc1 + [H]	115.5
C-H	C#CCC1CCC=C1Oc1[c]cccc1 + [H]	114.7
C-H	C#CCC1CCC=C1Oc1c[c]ccc1 + [H]	112.6
C-H	C#CCC1CCC=C1Oc1cc[c]cc1 + [H]	113.2

C1=C(C2CC2)CCC1:

bond	radicals formed	bond dissociation enthalpy (kcal/mol)
C-C	[C]1=CCCC1 + [CH]1CC1	114.4
C-H	[C]1=C(C2CC2)CCC1 + [H]	113.8
C-H	C1=C([C]2CC2)CCC1 + [H]	95.2
C-H	[CH]1CC1C1=CCCC1 + [H]	108.7
C-H	[CH]1CCC=C1C1CC1 + [H]	84.7
C-H	[CH]1CC=C(C2CC2)C1 + [H]	96.7
C-H	[CH]1C=C(C2CC2)CC1 + [H]	84.0